Dog cut from diamond, C43H54, heated, 1.5 ps at each temperature, calculated

| temperature (K) | bonds left from before heating | pieces | outcome |
| --- | --- | --- | --- |
| 300 | 100% | 1 | holds its shape |
| 700 | 100% | 1 | holds its shape |
| 1100 | 100% | 1 | holds its shape |
| 1600 | 100% | 1 | holds its shape |
| 2200 | 100% | 1 | holds its shape |

House cut from calcium oxide, Ca13O13, heated, 1.5 ps at each temperature

| temperature (K) | bonds left from before heating | pieces | outcome |
| --- | --- | --- | --- |
| 300 | 100% | 1 | holds its shape |
| 700 | 100% | 1 | holds its shape |
| 1100 | 100% | 1 | holds its shape |
| 1600 | 100% | 1 | holds its shape |
| 2200 | 82% | 1 | rearranges |

House cut from magnesium oxide, Mg28O28, heated, 1.5 ps at each temperature

temperature (K)  bonds left from before heating  pieces  outcome
300              100%                            1       bends but holds
700              100%                            1       bends but holds
1100             100%                            1       bends but holds
1600             100%                            1       bends but holds
2200             99%                             1       bends but holds

Octopus cut from zinc oxide, Zn10O10

Root-mean-square spreads of the atoms along three axes (Å): as cut 3.3 × 1.8 × 1.0, relaxed 3.1 × 2.7 × 0.8

Energy released: 8.4 eV, ±2%